Calculated deprotonation enthalpy by substituent (isolated molecules, 298.15 K, from a machine-learned potential, ±0.6 kcal/mol)

substituent: molecule; product; deprotonation enthalpy (kcal/mol)
dimethylamino: CC(=O)NCS(=O)(=O)NCN(C)C; CC(=O)NCS(=O)(=O)[N-]CN(C)C; 335.7
methyl: CCNS(=O)(=O)CNC(C)=O; CC[N-]S(=O)(=O)CNC(C)=O; 341.2
cyano: CC(=O)NCS(=O)(=O)NCC#N; CC(=O)NCS(=O)(=O)[N-]CC#N; 328.6
hydroxymethyl: CC(=O)NCS(=O)(=O)NCCO; CC(=O)NCS(=O)(=O)[N-]CCO; 333.4
hydroxy: CC(=O)NCS(=O)(=O)NCO; CC(=O)NCS(=O)(=O)[N-]CO; 336.2